# Conformers (computed, isolated molecules, atoms numbered as in the SMILES, hydrogens last, from a machine-learned potential, ±0.4 kJ/mol)

## COC(C)(C)CS

conformer: shape | relative energy (kJ/mol)
1: C1-O2-C3-C4 177°; O2-C3-C6-S7 -54°; C3-C6-S7-H19 44° | 0.00
2: C1-O2-C3-C4 66°; O2-C3-C6-S7 -180°; C3-C6-S7-H19 78° | 2.40
3: C1-O2-C3-C4 -169°; O2-C3-C6-S7 176°; C3-C6-S7-H19 -75° | 3.89
4: C1-O2-C3-C4 -67°; O2-C3-C6-S7 51°; C3-C6-S7-H19 72° | 5.92
5: C1-O2-C3-C4 -171°; O2-C3-C6-S7 177°; C3-C6-S7-H19 174° | 8.73

19
COC(C)(C)CS conformer 1, 0.00 kJ/mol
C -1.444 0.893 -1.177
O -0.755 0.963 0.054
C 0.332 0.052 0.227
C 0.918 0.417 1.577
C 1.383 0.231 -0.864
C -0.161 -1.401 0.196
S -1.489 -1.784 1.366
H -0.808 1.172 -2.020
H -1.863 -0.100 -1.362
H -2.261 1.605 -1.108
H 0.166 0.322 2.356
H 1.755 -0.239 1.816
H 1.273 1.445 1.552
H 2.267 -0.358 -0.624
H 1.674 1.279 -0.926
H 1.023 -0.092 -1.840
H -0.477 -1.669 -0.811
H 0.665 -2.060 0.461
H -2.200 -0.676 1.125

19
COC(C)(C)CS conformer 2, 2.40 kJ/mol
C -1.872 -0.908 0.985
O -1.149 -0.772 -0.219
C 0.029 0.042 -0.169
C 1.087 -0.594 0.720
C -0.294 1.457 0.284
C 0.458 0.020 -1.638
S 1.959 0.941 -2.058
H -1.269 -1.350 1.781
H -2.274 0.045 1.332
H -2.700 -1.576 0.767
H 1.296 -1.611 0.390
H 2.007 -0.012 0.683
H 0.762 -0.624 1.758
H 0.573 2.098 0.135
H -0.555 1.487 1.341
H -1.128 1.855 -0.295
H 0.565 -1.014 -1.959
H -0.333 0.469 -2.237
H 2.841 0.046 -1.601

19
COC(C)(C)CS conformer 3, 3.89 kJ/mol
C -2.176 -0.673 0.043
O -1.343 0.457 -0.093
C 0.066 0.250 0.076
C 0.629 1.657 0.157
C 0.377 -0.524 1.347
C 0.575 -0.478 -1.175
S 2.362 -0.767 -1.267
H -1.890 -1.490 -0.624
H -3.176 -0.346 -0.227
H -2.194 -1.048 1.068
H 1.710 1.638 0.277
H 0.191 2.171 1.010
H 0.375 2.213 -0.746
H 1.453 -0.547 1.509
H -0.097 -0.039 2.200
H 0.028 -1.554 1.291
H 0.143 -1.476 -1.226
H 0.251 0.069 -2.059
H 2.716 0.487 -1.562

19
COC(C)(C)CS conformer 4, 5.92 kJ/mol
C -0.487 0.239 -2.096
O -0.490 0.884 -0.842
C -0.173 0.081 0.289
C -1.255 -0.968 0.537
C -0.133 1.069 1.441
C 1.169 -0.647 0.136
S 2.590 0.365 -0.346
H 0.512 -0.098 -2.382
H -1.175 -0.608 -2.129
H -0.817 0.981 -2.818
H -1.294 -1.705 -0.264
H -1.058 -1.500 1.467
H -2.227 -0.482 0.612
H 0.120 0.566 2.374
H -1.109 1.538 1.548
H 0.597 1.849 1.240
H 1.395 -1.171 1.063
H 1.096 -1.406 -0.643
H 2.739 1.013 0.813

## COC(=O)[C@H]1CCC[C@H]1C(C)C

1: C1-O2-C3-O4 1°; O2-C3-C5-C6 106°; C8-C9-C10-C11 176° | 0.00
2: C1-O2-C3-O4 1°; O2-C3-C5-C6 -41°; C8-C9-C10-C11 -180° | 1.76
3: C1-O2-C3-O4 -1°; O2-C3-C5-C6 150°; C8-C9-C10-C11 -84° | 8.18
4: C1-O2-C3-O4 -1°; O2-C3-C5-C6 139°; C8-C9-C10-C11 56° | 8.46
5: C1-O2-C3-O4 -1°; O2-C3-C5-C6 155°; C8-C9-C10-C11 -159° | 9.82